Conformers, calculated (isolated molecules, atoms numbered as in the SMILES, hydrogens last, from a machine-learned potential, ±0.004 eV)

**CC(C)[C@@H]1C=C[C@@H](C(F)F)C=C1**

conformer: shape | relative energy (eV)
- 1: C1-C2-C4-C5 66°; C6-C7-C8-F9 -176° | 0.000
- 2: C1-C2-C4-C5 -179°; C6-C7-C8-F9 -60° | 0.043
- 3: C1-C2-C4-C5 -65°; C6-C7-C8-F9 -62° | 0.056
- 4: C1-C2-C4-C5 -56°; C6-C7-C8-F9 57° | 0.097

**CC(C)[C@@H]1C=C[C@@H](C(N)=O)C=C1**

- 1: C1-C2-C4-C5 60°; C6-C7-C8-N9 29°; C7-C8-N9-H24 6° | 0.000
- 2: C1-C2-C4-C5 -175°; C6-C7-C8-N9 96°; C7-C8-N9-H24 -172° | 0.046
- 3: C1-C2-C4-C5 60°; C6-C7-C8-N9 -164°; C7-C8-N9-H24 8° | 0.105
- 4: C1-C2-C4-C5 180°; C6-C7-C8-N9 -70°; C7-C8-N9-H24 -178° | 0.143

**CC(C)[C@@H]1C=C[C@@H](C2CCC2)C=C1**

- 1: C1-C2-C4-C5 -65°; C6-C7-C8-C9 -171° | 0.000
- 2: C1-C2-C4-C5 60°; C6-C7-C8-C9 70° | 0.032
- 3: C1-C2-C4-C5 -179°; C6-C7-C8-C9 -171° | 0.039
- 4: C1-C2-C4-C5 59°; C6-C7-C8-C9 175° | 0.054
- 5: C1-C2-C4-C5 60°; C6-C7-C8-C9 -69° | 0.054

**CC(C)[C@@H]1C=C[C@H](CC#N)C=C1**

- 1: C1-C2-C4-C5 -170°; C6-C7-C8-C9 61° | 0.000
- 2: C1-C2-C4-C5 -65°; C6-C7-C8-C9 61° | 0.000
- 3: C1-C2-C4-C5 -169°; C6-C7-C8-C9 -63° | 0.017
- 4: C1-C2-C4-C5 -179°; C6-C7-C8-C9 -63° | 0.025
- 5: C1-C2-C4-C5 -179°; C6-C7-C8-C9 60° | 0.046